One bond to hydrogen stretched or pressed, calculated positions (Å) and forces (eV/Å, ±0.009). Atoms in the order of the SMILES, hydrogens last

molecule                            bond     relaxed length (Å)  length (Å)  force on H, away from its neighbour (eV/Å)  energy above the relaxed shape (eV)
N#C[C@H]1CCC[C@@H]1OP(=O)(O)O       C5–H16   1.087               1.195       -2.649                                      0.159
C=C(C)C[C@H](N=O)c1ccncc1           C10–H23  1.082               1.407       -4.676                                      1.027
C[C@](N)(O)[C@@H]1CO1               C5–H14   1.083               1.300       -4.053                                      0.539
C=C[C@H](S/C=C\C#N)c1ccc(C#N)cc1    C15–H25  1.079               1.187       -2.812                                      0.168
COCC[C@H](Br)SC                     C8–H18   1.089               0.957       6.405                                       0.367
CC(=O)C[C@H]1NC(=O)[C@H]1[S@](C)=O  C1–H13   1.091               1.005       3.643                                       0.144

N#C[C@H]1CCC[C@@H]1OP(=O)(O)O

atom x y z Fx Fy Fz
N1 3.466 -0.208 0.936 0.006 0.002 -0.003
C2 2.310 -0.248 0.923 0.001 -0.006 0.005
C3 0.846 -0.254 0.881 -0.005 0.008 -0.012
C4 0.268 0.949 1.641 -0.068 0.037 -0.016
C5 0.483 2.138 0.689 -1.819 1.531 0.198
C6 0.576 1.530 -0.731 -0.083 0.046 -0.017
C7 0.391 0.027 -0.561 0.001 0.014 0.010
O8 -1.023 -0.248 -0.661 0.007 -0.007 -0.001
P9 -1.518 -1.728 -0.830 -0.006 -0.014 -0.018
O10 -1.157 -2.682 0.211 0.006 0.008 0.001
O11 -0.986 -2.088 -2.274 -0.002 0.002 0.018
O12 -3.066 -1.513 -1.029 0.002 0.008 -0.004
H13 0.482 -1.217 1.234 0.001 0.013 0.002
H14 0.735 1.086 2.613 0.005 0.016 0.010
H15 -0.793 0.764 1.793 0.003 -0.005 0.007
H16 -0.404 2.933 0.781 1.988 -1.740 -0.195
H17 1.410 2.651 0.935 -0.063 0.090 0.008
H18 1.554 1.719 -1.169 0.008 0.005 0.009
H19 -0.177 1.914 -1.414 0.021 -0.009 -0.002
H20 0.921 -0.565 -1.305 -0.002 -0.001 -0.003
H21 -0.840 -3.033 -2.368 -0.002 0.006 0.000
H22 -3.558 -1.854 -0.278 0.000 -0.005 0.004

C=C(C)C[C@H](N=O)c1ccncc1

atom x y z Fx Fy Fz
C1 2.334 -0.575 -0.562 0.000 -0.001 -0.003
C2 1.191 -0.760 -1.225 0.008 -0.009 -0.002
C3 0.687 -2.125 -1.589 -0.016 0.016 0.009
C4 0.335 0.406 -1.632 -0.019 0.000 0.002
C5 -0.998 0.451 -0.862 0.000 -0.031 -0.008
N6 -1.697 1.681 -1.355 -0.041 0.003 -0.027
O7 -2.570 1.438 -2.150 0.040 0.007 0.033
C8 -0.800 0.569 0.619 0.045 0.073 0.078
C9 -1.171 -0.462 1.472 -0.125 -0.321 0.157
C10 -0.935 -0.329 2.836 -0.842 -2.586 2.773
N11 -0.376 0.748 3.390 -0.240 -0.556 0.013
C12 -0.034 1.740 2.562 -0.034 -0.009 -0.098
C13 -0.220 1.701 1.186 0.014 0.007 0.040
H14 2.950 -1.411 -0.263 -0.002 0.003 -0.004
H15 2.677 0.417 -0.302 0.002 -0.001 0.001
H16 1.401 -2.894 -1.304 0.006 -0.006 0.002
H17 0.509 -2.197 -2.664 -0.003 -0.002 0.007
H18 -0.260 -2.343 -1.092 0.011 -0.001 -0.010
H19 0.867 1.342 -1.459 0.003 -0.001 0.000
H20 0.097 0.346 -2.698 0.003 0.000 0.009
H21 -1.620 -0.409 -1.112 -0.004 -0.003 -0.003
H22 -1.635 -1.360 1.088 -0.002 -0.005 -0.009
H23 -1.295 -1.363 3.720 1.186 3.413 -2.969
H24 0.411 2.610 3.025 0.004 0.004 0.019
H25 0.074 2.542 0.576 0.004 0.005 -0.006

C[C@](N)(O)[C@@H]1CO1

atom x y z Fx Fy Fz
C1 -1.457 -1.048 0.076 -0.033 -0.002 0.026
C2 -0.485 0.119 0.111 -0.066 -0.185 0.184
N3 -0.686 0.883 1.308 0.026 0.010 -0.023
O4 -0.677 0.942 -1.034 0.062 0.011 -0.004
C5 0.941 -0.397 0.122 0.926 -2.557 2.366
C6 2.038 0.390 -0.430 0.053 -0.054 0.115
O7 1.470 -0.709 -1.168 -0.121 -0.016 0.209
H8 -1.286 -1.648 -0.816 0.007 -0.003 -0.009
H9 -1.337 -1.677 0.956 0.012 0.014 -0.014
H10 -2.478 -0.669 0.045 0.005 0.005 -0.006
H11 -0.125 1.724 1.270 -0.007 -0.005 0.010
H12 -1.654 1.166 1.378 -0.021 0.006 -0.006
H13 -0.290 0.471 -1.781 -0.014 -0.004 -0.007
H14 1.200 -1.277 1.043 -0.839 2.764 -2.844
H15 3.044 0.218 -0.075 0.009 0.000 0.003
H16 1.825 1.364 -0.848 0.000 0.016 -0.001

C=C[C@H](S/C=C\C#N)c1ccc(C#N)cc1

atom x y z Fx Fy Fz
C1 2.824 -0.965 0.907 -0.042 0.001 -0.002
C2 1.494 -0.941 0.825 0.030 -0.010 0.001
C3 0.732 0.209 0.248 0.000 -0.021 0.008
S4 -0.333 1.008 1.513 -0.020 0.001 0.001
C5 0.864 1.458 2.682 -0.003 0.031 0.056
C6 0.603 2.175 3.790 -0.014 -0.026 -0.059
C7 -0.708 2.641 4.100 0.059 -0.022 -0.014
N8 -1.778 3.012 4.346 -0.043 0.017 0.010
C9 -0.181 -0.211 -0.877 -0.029 -0.021 0.009
C10 0.042 0.268 -2.166 -0.010 -0.001 -0.044
C11 -0.769 -0.132 -3.219 -0.008 0.001 0.035
C12 -1.820 -1.018 -2.982 -0.090 -0.080 -0.033
C13 -2.659 -1.439 -4.067 0.027 0.022 0.023
N14 -3.332 -1.780 -4.945 -0.015 -0.008 -0.016
C15 -2.056 -1.499 -1.692 -1.961 -1.633 0.451
C16 -1.238 -1.094 -0.649 -0.062 -0.059 0.014
H17 3.423 -0.138 0.547 0.007 0.005 -0.004
H18 3.345 -1.814 1.324 0.002 -0.003 0.002
H19 0.904 -1.775 1.187 0.003 0.004 -0.001
H20 1.427 0.963 -0.120 0.010 0.017 -0.008
H21 1.872 1.110 2.497 0.000 0.000 0.000
H22 1.393 2.410 4.485 0.009 0.003 0.011
H23 0.855 0.956 -2.350 0.017 0.013 0.002
H24 -0.596 0.238 -4.219 0.000 -0.005 0.008
H25 -2.957 -2.248 -1.499 2.131 1.774 -0.466
H26 -1.429 -1.461 0.350 0.004 0.000 0.016

COCC[C@H](Br)SC

atom x y z Fx Fy Fz
C1 0.656 -2.218 2.347 -0.041 0.022 0.000
O2 0.655 -1.000 1.638 -0.004 -0.018 0.006
C3 0.545 -1.212 0.248 0.019 0.015 -0.010
C4 0.459 0.139 -0.428 -0.004 -0.008 -0.015
C5 -0.698 0.983 0.078 -0.021 0.007 0.018
Br6 -2.407 0.097 -0.377 0.006 -0.003 -0.007
S7 -0.678 2.689 -0.446 0.037 0.032 0.061
C8 -0.654 2.505 -2.235 4.759 3.504 1.731
H9 1.498 -2.847 2.048 0.025 -0.016 -0.007
H10 -0.273 -2.770 2.178 0.016 0.004 0.006
H11 0.745 -1.979 3.403 0.000 -0.001 0.002
H12 -0.343 -1.813 0.027 -0.010 -0.003 -0.002
H13 1.423 -1.754 -0.123 -0.006 0.000 0.001
H14 0.379 -0.004 -1.506 0.005 0.002 0.017
H15 1.374 0.698 -0.226 0.004 0.001 0.000
H16 -0.700 1.010 1.164 0.005 -0.001 -0.019
H17 0.286 2.088 -2.587 0.062 0.073 0.026
H18 -1.389 1.960 -2.517 -4.935 -3.642 -1.845
H19 -0.774 3.505 -2.644 0.081 0.028 0.034

CC(=O)C[C@H]1NC(=O)[C@H]1[S@](C)=O

atom x y z Fx Fy Fz
C1 -2.093 -1.670 -2.643 -0.289 -2.160 2.614
C2 -2.005 -0.888 -1.363 -0.012 -0.054 0.114
O3 -2.969 -0.700 -0.651 0.017 0.013 -0.010
C4 -0.641 -0.344 -0.993 -0.030 0.012 -0.033
C5 -0.721 0.586 0.195 0.012 -0.013 0.028
N6 -1.107 -0.057 1.455 0.017 0.008 -0.013
C7 -0.008 0.327 2.159 -0.002 -0.002 0.048
O8 0.351 0.180 3.298 -0.009 0.006 -0.052
C9 0.592 1.008 0.908 -0.017 0.014 -0.006
S10 2.098 0.235 0.298 0.004 -0.010 0.010
C11 3.133 0.887 1.606 -0.005 -0.005 0.029
O12 2.453 0.933 -0.960 0.000 0.006 -0.008
H13 -2.005 -1.035 -3.417 0.321 2.293 -2.813
H14 -1.273 -2.382 -2.717 -0.014 -0.050 0.061
H15 -3.048 -2.181 -2.703 -0.005 -0.046 0.054
H16 -0.195 0.163 -1.851 0.002 0.003 0.001
H17 0.005 -1.199 -0.774 0.013 -0.019 0.004
H18 -1.350 1.443 -0.039 -0.011 0.018 -0.006
H19 -1.983 -0.469 1.730 0.001 -0.003 0.005
H20 0.762 2.081 0.986 -0.002 -0.021 0.003
H21 2.730 0.559 2.565 0.006 0.006 -0.025
H22 4.133 0.493 1.448 0.003 -0.002 -0.001
H23 3.138 1.973 1.530 0.000 0.001 -0.003